A distorted molecule, computed positions (Å), displacements from the relaxed shape (Å), forces (kJ/mol/Å, ±0.9) and work on the way back, half of force times distance (kJ/mol). Atoms in the order of the SMILES, hydrogens last

## C/C=C\C(=O)Cc1ccc(OC)cc1

atom  x (Å)   y (Å)   z (Å)   dx (Å)  dy (Å)  dz (Å)  Fx (kJ/mol/Å)  Fy (kJ/mol/Å)  Fz (kJ/mol/Å)  work (kJ/mol)
C1    -3.856  2.277   1.230   0.151   0.101   0.057   -1508.2        -540.0         1.7            141.1
C2    -2.609  2.464   1.111   -0.071  0.042   0.039   1263.6         -410.7         60.9           52.3
C3    -1.451  1.510   1.344   0.089   -0.032  0.112   -573.0         121.8          -104.0         33.3
C4    -1.639  -0.036  1.581   0.046   -0.142  0.014   -214.0         584.0          -119.0         47.2
O5    -2.812  -0.399  1.477   -0.083  0.113   0.002   211.1          -173.1         43.4           18.5
C6    -0.331  -0.600  1.974   0.076   -0.015  -0.040  -393.5         -500.8         -388.8         3.4
C7    0.564   -0.774  0.799   -0.004  -0.095  -0.068  403.0          707.6          993.2          68.2
C8    1.752   -0.022  0.939   -0.043  -0.009  0.043   63.5           -221.1         -529.8         11.8
C9    2.701   -0.063  -0.250  0.025   0.023   -0.081  -729.7         -289.4         201.5          20.6
C10   2.401   -0.774  -1.382  0.059   0.057   -0.082  -558.2         -220.8         283.1          34.4
O11   3.261   -1.009  -2.286  -0.007  -0.166  0.009   421.8          171.2          -119.2         16.2
C12   3.058   -1.641  -3.480  0.107   -0.056  -0.023  -855.9         162.6          220.0          52.9
C13   0.943   -1.561  -1.298  -0.180  -0.059  0.052   1198.0         7.1            -1365.8        143.5
C14   0.392   -1.336  -0.287  0.143   0.081   -0.019  -1398.5        -599.7         271.6          126.9
H15   -4.532  2.962   1.840   -0.059  -0.002  0.077   116.7          -32.6          -80.4          6.5
H16   -4.281  1.132   1.533   -0.050  -0.073  -0.065  163.8          295.2          -18.9          14.3
H17   -4.553  2.162   0.151   -0.099  -0.059  -0.026  202.3          89.1           212.9          15.4
H18   -2.326  3.392   0.837   -0.078  -0.051  -0.012  138.4          295.8          -69.6          12.5
H19   -0.535  1.930   1.092   -0.015  0.033   -0.052  168.0          46.3           -11.8          0.2
H20   -0.064  -0.080  2.749   -0.107  -0.063  -0.080  231.3          293.8          378.2          36.8
H21   -0.754  -1.512  2.335   -0.072  0.060   -0.047  73.2           -156.4         54.0           8.6
H22   1.949   0.531   1.783   -0.117  -0.036  0.014   59.8           109.2          157.4          4.4
H23   3.507   0.419   -0.206  -0.120  -0.008  -0.057  629.0          365.3          44.4           40.5
H24   2.066   -1.174  -4.003  0.023   0.032   -0.072  191.0          -78.8          93.9           2.4
H25   3.719   -1.568  -4.167  -0.072  -0.113  -0.036  500.8          48.0           -352.1         14.4
H26   2.730   -2.569  -3.193  -0.097  0.075   0.035   -24.3          -281.6         -26.9          9.9
H27   0.778   -2.088  -2.249  -0.064  -0.002  -0.037  -68.3          10.2           102.5          -0.3
H28   -0.901  -2.100  -0.389  -0.201  -0.165  -0.073  288.1          197.9          67.7           47.8

Sum of the work: 983.5 kJ/mol. Energy above the relaxed shape: 1042.1 kJ/mol